**Computed electron affinities of radicals (gas phase, 298.15 K, machine-learned potential, ±0.5 kcal/mol)**

| radical | anion | electron affinity (kcal/mol) |
| --- | --- | --- |
| [CH2]C(=O)NC1CCC=CC1P(C)C | [CH2-]C(=O)NC1CCC=CC1P(C)C | 40.4 |
| NS(=O)(=O)[C]1CCCCC1N=Cc1cnsc1 | NS(=O)(=O)[C-]1CCCCC1N=Cc1cnsc1 | 50.0 |
| CP(C)CC(=N[O])S(C)(=O)=O | CP(C)CC(=N[O-])S(C)(=O)=O | 64.0 |
| CN(CS)C(=O)[CH]C(N)=O | CN(CS)C(=O)[CH-]C(N)=O | 64.1 |
| CN(C[S])C(=O)CC(N)=O | CN(C[S-])C(=O)CC(N)=O | 65.7 |
| [CH2]S(=O)(=O)C(CP(C)C)=NO | [CH2-]S(=O)(=O)C(CP(C)C)=NO | 66.4 |
| CC(=O)[N]C1CCC=CC1P(C)C | CC(=O)[N-]C1CCC=CC1P(C)C | 66.8 |
| CN(CS)C(=O)CC([NH])=O | CN(CS)C(=O)CC([NH-])=O | 77.0 |
| [NH]S(=O)(=O)C1CCCCC1N=Cc1cnsc1 | [NH-]S(=O)(=O)C1CCCCC1N=Cc1cnsc1 | 79.2 |